Bond dissociation enthalpies of COC1(C)CCCS1, computed (gas phase, 298.15 K, ±0.5 kcal/mol)

| bond | radicals formed | bond dissociation enthalpy (kcal/mol) |
| --- | --- | --- |
| C-O | methyl radical, [CH3] + CC1([O])CCCS1 | 77.6 |
| C-O | methoxy radical, C[O] + C[C]1CCCS1 | 80.7 |
| C-C | CO[C]1CCCS1 + methyl radical, [CH3] | 84.4 |
| C-H | COC1(C)CC[CH]S1 + hydrogen atom, [H] | 91.9 |
| C-H | [CH2]OC1(C)CCCS1 + hydrogen atom, [H] | 96.2 |
| C-H | COC1(C)C[CH]CS1 + hydrogen atom, [H] | 98.5 |
| C-H | COC1(C)[CH]CCS1 + hydrogen atom, [H] | 99.9 |
| C-H | [CH2]C1(OC)CCCS1 + hydrogen atom, [H] | 101.7 |